**Conformers, computed (isolated molecules, atoms numbered as in the SMILES, hydrogens last, ±0.1 kcal/mol)**

**C=CN1CC[C@@H]2[C@@H](C)C[C@@]2(C(=O)Nc2ccncn2)C1**

conformer: shape | ΔE (kcal/mol)
1: C1-C2-N3-C4 -144°; C9-C10-C11-O12 -6°; C10-C11-N13-C14 179°; C11-N13-C14-C15 4° | 0.00
2: C1-C2-N3-C4 6°; C9-C10-C11-O12 -89°; C10-C11-N13-C14 -178°; C11-N13-C14-C15 -4° | 2.57
3: C1-C2-N3-C4 5°; C9-C10-C11-O12 92°; C10-C11-N13-C14 179°; C11-N13-C14-C15 -2° | 4.15

**C=CN1CC[C@@H]2[C@@H](C)C[C@]2(C(=O)Nc2ccncn2)C1**

1: C1-C2-N3-C4 152°; C9-C10-C11-O12 29°; C10-C11-N13-C14 -176°; C11-N13-C14-C15 -7° | 0.00
2: C1-C2-N3-C4 8°; C9-C10-C11-O12 135°; C10-C11-N13-C14 -177°; C11-N13-C14-C15 -1° | 0.79
3: C1-C2-N3-C4 -8°; C9-C10-C11-O12 135°; C10-C11-N13-C14 -175°; C11-N13-C14-C15 -1° | 1.67
4: C1-C2-N3-C4 9°; C9-C10-C11-O12 -122°; C10-C11-N13-C14 -176°; C11-N13-C14-C15 -2° | 1.76

**C=CN1CC[C@@H]2[C@H](C)C[C@@]2(C(=O)Nc2ccncn2)C1**

1: C1-C2-N3-C4 -145°; C9-C10-C11-O12 7°; C10-C11-N13-C14 -177°; C11-N13-C14-C15 -3° | 0.00
2: C1-C2-N3-C4 -144°; C9-C10-C11-O12 -108°; C10-C11-N13-C14 177°; C11-N13-C14-C15 -2° | 2.21

**C=CN1CC[C@@H]2[C@H](C)C[C@]2(C(=O)Nc2ccncn2)C1**

1: C1-C2-N3-C4 -11°; C9-C10-C11-O12 -3°; C10-C11-N13-C14 -178°; C11-N13-C14-C15 -1° | 0.00
2: C1-C2-N3-C4 145°; C9-C10-C11-O12 -1°; C10-C11-N13-C14 -176°; C11-N13-C14-C15 -3° | 1.34
3: C1-C2-N3-C4 151°; C9-C10-C11-O12 25°; C10-C11-N13-C14 -175°; C11-N13-C14-C15 -7° | 1.94

**C=CN1CC[C@@H]2[C@@H](OC(=O)[C@H]3CC[C@H](OC)N3C(C)(C)C)CN[C@H]21**

1: C1-C2-N3-C4 -19°; C6-C7-O8-C9 -176°; C7-O8-C9-O10 0°; O8-C9-C11-C12 94°; C13-C14-O15-C16 83° | 0.00
2: C1-C2-N3-C4 -19°; C6-C7-O8-C9 -174°; C7-O8-C9-O10 0°; O8-C9-C11-C12 99°; C13-C14-O15-C16 83° | 0.00
3: C1-C2-N3-C4 151°; C6-C7-O8-C9 -176°; C7-O8-C9-O10 -1°; O8-C9-C11-C12 -75°; C13-C14-O15-C16 84° | 0.79
4: C1-C2-N3-C4 148°; C6-C7-O8-C9 -175°; C7-O8-C9-O10 0°; O8-C9-C11-C12 100°; C13-C14-O15-C16 84° | 1.14

**C=CN1CC[C@@H]2[C@H](OC(=O)[C@H]3CC[C@@H](OC)N3C(C)(C)C)CN[C@@H]21**

1: C1-C2-N3-C4 -8°; C6-C7-O8-C9 165°; C7-O8-C9-O10 -8°; O8-C9-C11-C12 -88°; C13-C14-O15-C16 -81° | 0.00
2: C1-C2-N3-C4 -3°; C6-C7-O8-C9 76°; C7-O8-C9-O10 -2°; O8-C9-C11-C12 69°; C13-C14-O15-C16 63° | 1.43
3: C1-C2-N3-C4 10°; C6-C7-O8-C9 68°; C7-O8-C9-O10 0°; O8-C9-C11-C12 70°; C13-C14-O15-C16 63° | 1.70
4: C1-C2-N3-C4 -148°; C6-C7-O8-C9 71°; C7-O8-C9-O10 -5°; O8-C9-C11-C12 153°; C13-C14-O15-C16 72° | 1.81
5: C1-C2-N3-C4 13°; C6-C7-O8-C9 68°; C7-O8-C9-O10 0°; O8-C9-C11-C12 68°; C13-C14-O15-C16 62° | 2.09